Computed conformers (isolated molecules, atoms numbered as in the SMILES, hydrogens last, ±0.004 eV)

CN(CO)c1ccsc1CCc1ncno1:

| conformer | shape | relative energy (eV) |
| --- | --- | --- |
| 1 | C1-N2-C3-O4 -77°; N2-C3-O4-H22 -54°; C1-N2-C5-C6 -19°; S8-C9-C10-C11 95°; C9-C10-C11-C12 68°; hydrogen bond O4-H···N13 2.14 Å | 0.000 |
| 2 | C1-N2-C3-O4 -67°; N2-C3-O4-H22 -62°; C1-N2-C5-C6 -92°; S8-C9-C10-C11 -84°; C9-C10-C11-C12 -62°; hydrogen bond O4-H···N15 2.16 Å | 0.031 |
| 3 | C1-N2-C3-O4 -80°; N2-C3-O4-H22 -60°; C1-N2-C5-C6 -61°; S8-C9-C10-C11 -68°; C9-C10-C11-C12 -65°; hydrogen bond O4-H···N13 2.18 Å | 0.034 |
| 4 | C1-N2-C3-O4 -162°; N2-C3-O4-H22 60°; C1-N2-C5-C6 -37°; S8-C9-C10-C11 118°; C9-C10-C11-C12 80°; hydrogen bond O4-H···N13 2.07 Å | 0.068 |

C[C@H]1CC[C@H](CN)Cc2ccnnc21:

| conformer | shape | relative energy (eV) |
| --- | --- | --- |
| 1 | C4-C5-C6-N7 172°; C5-C6-N7-H26 -71° | 0.000 |
| 2 | C4-C5-C6-N7 -66°; C5-C6-N7-H26 -167° | 0.038 |
| 3 | C4-C5-C6-N7 61°; C5-C6-N7-H26 -172° | 0.046 |
| 4 | C4-C5-C6-N7 174°; C5-C6-N7-H26 -69° | 0.047 |
| 5 | C4-C5-C6-N7 170°; C5-C6-N7-H26 64° | 0.052 |

C[C@H]1CC[C@@H](CN)Cc2ccnnc21:

| conformer | shape | relative energy (eV) |
| --- | --- | --- |
| 1 | C4-C5-C6-N7 -172°; C5-C6-N7-H26 -171° | 0.000 |
| 2 | C4-C5-C6-N7 65°; C5-C6-N7-H26 169° | 0.032 |
| 3 | C4-C5-C6-N7 -170°; C5-C6-N7-H26 55° | 0.051 |
| 4 | C4-C5-C6-N7 -175°; C5-C6-N7-H26 157° | 0.053 |
| 5 | C4-C5-C6-N7 65°; C5-C6-N7-H26 -166° | 0.056 |

O=C(CCc1ccccc1)C[C@H](O)c1cccs1:

| conformer | shape | relative energy (eV) |
| --- | --- | --- |
| 1 | O1-C2-C3-C4 5°; C2-C3-C4-C5 76°; C3-C4-C5-C6 -100°; O1-C2-C11-C12 -66°; C2-C11-C12-O13 62°; hydrogen bond O13-H···O1 1.98 Å | 0.000 |
| 2 | O1-C2-C3-C4 8°; C2-C3-C4-C5 172°; C3-C4-C5-C6 -74°; O1-C2-C11-C12 -69°; C2-C11-C12-O13 63°; hydrogen bond O13-H···O1 1.99 Å | 0.035 |
| 3 | O1-C2-C3-C4 -21°; C2-C3-C4-C5 -73°; C3-C4-C5-C6 96°; O1-C2-C11-C12 -29°; C2-C11-C12-O13 63°; hydrogen bond O13-H···O1 1.99 Å | 0.052 |
| 4 | O1-C2-C3-C4 -127°; C2-C3-C4-C5 44°; C3-C4-C5-C6 -122°; O1-C2-C11-C12 32°; C2-C11-C12-O13 -68°; hydrogen bond O13-H···O1 2.00 Å | 0.064 |